# Geometry (calculated, isolated molecules, Å, at the energy minimum)

## CN(C)[C@]1(NO)CC[C@H]2CC[C@H]2[C@H]1C(=O)[C@@H]1CC[C@@H](C#N)CC1, C18H29N3O2

52
CN(C)[C@]1(NO)CC[C@H]2CC[C@H]2[C@H]1C(=O)[C@@H]1CC[C@@H](C#N)CC1
C -3.5266 0.8902 1.2217
N -2.3411 0.2883 0.6193
C -2.7746 -0.7878 -0.2649
C -1.2247 -0.0744 1.5232
N -1.2247 -1.4586 2.0014
O -2.5157 -1.7356 2.5744
C -1.2139 0.8507 2.7476
C -0.0379 0.5725 3.6736
C 1.3002 0.8543 3.0054
C 2.4079 -0.1343 3.4373
C 2.0103 -1.0363 2.2431
C 1.3765 0.2187 1.5995
C 0.0983 0.1772 0.7467
C 0.4294 -0.7376 -0.4142
O 0.3190 -1.9479 -0.3587
C 0.9736 -0.0519 -1.6507
C -0.2090 0.4872 -2.4693
C 0.2839 1.2281 -3.7051
C 1.1659 0.3116 -4.5611
C 1.6521 1.0250 -5.7445
N 2.0477 1.6057 -6.6634
C 2.3391 -0.2452 -3.7457
C 1.8343 -0.9715 -2.5049
H -4.2056 1.1513 0.4105
H -4.0543 0.2170 1.9062
H -3.2819 1.8097 1.7440
H -1.9351 -1.2625 -0.7619
H -3.4161 -0.3608 -1.0353
H -3.3428 -1.5628 0.2638
H -1.1483 -2.0841 1.2073
H -2.2921 -2.0566 3.4506
H -1.1829 1.8859 2.3980
H -2.1449 0.7181 3.2947
H -0.0797 -0.4724 3.9833
H -0.1298 1.1779 4.5768
H 1.5342 1.9186 3.0528
H 3.4018 0.2893 3.3013
H 2.3296 -0.5534 4.4391
H 1.2516 -1.7652 2.5154
H 2.8072 -1.5309 1.6921
H 2.1481 0.7348 1.0211
H -0.0385 1.1829 0.3418
H 1.5691 0.8077 -1.3211
H -0.8367 1.1377 -1.8581
H -0.8315 -0.3588 -2.7762
H -0.5577 1.5891 -4.2960
H 0.8693 2.1017 -3.4080
H 0.5579 -0.5260 -4.9151
H 2.9345 -0.9132 -4.3674
H 2.9867 0.5865 -3.4567
H 1.2417 -1.8426 -2.7917
H 2.6761 -1.3469 -1.9220

Rotational constants (GHz): 0.451, 0.151, 0.131

## CN(C)[C@]1(NO)CC[C@H]2CC[C@H]2[C@@H]1C(=O)[C@@H]1CC[C@H](C#N)CC1, C18H29N3O2

52
CN(C)[C@]1(NO)CC[C@H]2CC[C@H]2[C@@H]1C(=O)[C@@H]1CC[C@H](C#N)CC1
C 0.3883 -2.0561 -1.8195
N 0.7981 -0.7061 -1.4697
C 2.0523 -0.3899 -2.1364
C -0.2803 0.2934 -1.5303
N -1.2764 -0.1153 -2.5390
O -0.7241 0.1239 -3.8465
C 0.2515 1.7060 -1.8050
C -0.8671 2.7431 -1.7705
C -1.5420 2.8281 -0.4068
C -3.0484 3.1696 -0.4982
C -3.3571 1.6520 -0.5163
C -1.9581 1.4341 0.1144
C -1.0287 0.2450 -0.1729
C -0.0304 0.2586 0.9854
O 0.8020 1.1347 1.0901
C -0.2484 -0.7631 2.0932
C 0.5180 -0.4096 3.3675
C 2.0211 -0.6487 3.2516
C 2.3125 -2.0820 2.7952
C 3.7548 -2.2970 2.6567
N 4.8933 -2.4561 2.5267
C 1.5948 -2.3852 1.4757
C 0.0937 -2.1886 1.6408
H 1.1220 -2.7579 -1.4209
H 0.3298 -2.2164 -2.9050
H -0.5865 -2.2907 -1.4036
H 2.4785 0.5306 -1.7497
H 2.7547 -1.1941 -1.9162
H 1.9556 -0.3107 -3.2264
H -2.0527 0.5333 -2.4922
H -0.8052 -0.7367 -4.2640
H 0.9978 1.9522 -1.0535
H 0.7242 1.7159 -2.7844
H -1.6062 2.5140 -2.5443
H -0.4619 3.7207 -2.0354
H -0.9362 3.4203 0.2770
H -3.3689 3.7588 -1.3557
H -3.4150 3.6355 0.4148
H -4.2109 1.3008 0.0589
H -3.4568 1.2720 -1.5312
H -2.0995 1.5009 1.1975
H -1.6053 -0.6836 -0.1340
H -1.3244 -0.7324 2.3021
H 0.1192 -1.0221 4.1813
H 0.3409 0.6336 3.6278
H 2.5028 -0.4642 4.2119
H 2.4475 0.0450 2.5288
H 1.9553 -2.7812 3.5579
H 1.9698 -1.7133 0.6999
H 1.8104 -3.4071 1.1622
H -0.4176 -2.4314 0.7115
H -0.2808 -2.8826 2.3986

Rotational constants (GHz): 0.445, 0.186, 0.156

## CN(C)[C@]1(NO)CC[C@H]2CC[C@H]2[C@@H]1C(=O)[C@@H]1CC[C@@H](C#N)CC1, C18H29N3O2

52
CN(C)[C@]1(NO)CC[C@H]2CC[C@H]2[C@@H]1C(=O)[C@@H]1CC[C@@H](C#N)CC1
C 0.8799 1.4551 2.8524
N 0.4958 1.3058 1.4558
C 1.0836 2.3808 0.6724
C -0.9233 1.0536 1.1584
N -1.6037 2.3161 0.8265
O -1.8086 3.0591 2.0426
C -1.6062 0.3045 2.3079
C -3.0468 -0.0628 1.9695
C -3.1265 -1.0319 0.7984
C -4.3825 -0.8247 -0.0799
C -3.5542 0.1320 -0.9723
C -2.2829 -0.5436 -0.3998
C -0.9687 0.1939 -0.1372
C 0.1493 -0.8385 0.0019
O -0.0062 -1.8321 0.6822
C 1.4005 -0.6551 -0.8298
C 1.1615 -1.3150 -2.1953
C 2.3888 -1.1868 -3.0884
C 3.6195 -1.7845 -2.3967
C 4.8014 -1.6512 -3.2519
N 5.7307 -1.5174 -3.9277
C 3.8595 -1.1241 -1.0338
C 2.6246 -1.2541 -0.1520
H 0.4303 2.3313 3.3341
H 1.9636 1.5675 2.8842
H 0.6265 0.5678 3.4241
H 2.1691 2.2727 0.6907
H 0.8361 3.3764 1.0634
H 0.7451 2.3451 -0.3588
H -2.5450 2.0940 0.5237
H -1.4138 3.9085 1.8323
H -1.5897 0.9335 3.1945
H -1.0382 -0.6028 2.5156
H -3.5238 -0.5061 2.8445
H -3.6166 0.8459 1.7532
H -2.9113 -2.0447 1.1333
H -4.6523 -1.7311 -0.6193
H -5.2681 -0.4209 0.4080
H -3.6977 0.0755 -2.0492
H -3.6786 1.1712 -0.6712
H -2.0637 -1.4028 -1.0373
H -0.7416 0.8467 -0.9856
H 1.5629 0.4122 -0.9932
H 0.9292 -2.3716 -2.0337
H 0.2971 -0.8673 -2.6910
H 2.5857 -0.1336 -3.3029
H 2.2222 -1.6850 -4.0434
H 3.4493 -2.8538 -2.2421
H 4.7258 -1.5781 -0.5531
H 4.0980 -0.0697 -1.1967
H 2.4256 -2.3046 0.0686
H 2.7882 -0.7551 0.8041

Rotational constants (GHz): 0.472, 0.152, 0.132

## CN(C)[C@]1(NS(=O)(=O)[C@H]2CC[C@H]2C#Cc2nnno2)CNCS1, C12H18N6O3S2

41
CN(C)[C@]1(NS(=O)(=O)[C@H]2CC[C@H]2C#Cc2nnno2)CNCS1
C -0.6492 -0.2540 -2.3388
N 0.0780 0.9968 -2.1381
C 0.6845 1.3993 -3.3983
C 1.0012 0.9457 -1.0218
N 0.1399 0.7687 0.1456
S 0.6122 0.4689 1.6780
O -0.4576 0.9568 2.4902
O 1.9547 0.9081 1.9023
C 0.6402 -1.2999 1.7990
C 0.4292 -1.8982 3.2040
C -0.3739 -3.0375 2.5409
C -0.5505 -2.1510 1.2702
C -1.8333 -1.4769 1.2083
C -2.9083 -0.9308 1.1593
C -4.1184 -0.2103 1.0877
N -5.2716 -0.5239 1.6022
N -6.0881 0.5192 1.2303
N -5.4842 1.3785 0.5549
O -4.1418 0.9424 0.4209
C 1.8741 2.2339 -0.9139
N 3.1962 2.0273 -1.4669
C 3.6463 0.7565 -0.9674
S 2.2421 -0.4321 -1.1459
H -1.1437 -0.5581 -1.4210
H -1.4059 -0.0934 -3.1034
H 0.0185 -1.0595 -2.6722
H 1.4531 0.6904 -3.7327
H -0.0999 1.4357 -4.1505
H 1.1162 2.3944 -3.3282
H -0.7196 1.3009 0.1125
H 1.5643 -1.6228 1.3275
H 1.3226 -2.1583 3.7622
H -0.2110 -1.2525 3.8012
H 0.2453 -3.9022 2.3155
H -1.2892 -3.3552 3.0303
H -0.3546 -2.6331 0.3135
H 1.9839 2.4513 0.1453
H 1.3655 3.0687 -1.3900
H 3.1533 1.9927 -2.4773
H 4.4963 0.3774 -1.5262
H 3.8834 0.8363 0.0905

Rotational constants (GHz): 0.343, 0.160, 0.131